# Enthalpies of homolysis (computed, gas phase, 298.15 K, machine-learned potential, ±0.5 kcal/mol)

## COCCCCCC#N

bond  radicals formed        enthalpy of homolysis (kcal/mol)
C-O   [CH3] + N#CCCCCC[O]    83.8
C-O   C[O] + [CH2]CCCCC#N    86.3
C-C   [CH2]OC + [CH2]CCCC#N  86.6
C-C   [CH2]COC + [CH2]CCC#N  90.5
C-C   [CH2]CCOC + [CH2]CC#N  91.1
C-C   [CH2]CCCOC + [CH2]C#N  83.7
C-C   [CH2]CCCCOC + [C]#N    121.7
C-H   [CH2]OCCCCCC#N + [H]   96.4
C-H   CO[CH]CCCCC#N + [H]    94.8
C-H   COC[CH]CCCC#N + [H]    98.9
C-H   COCC[CH]CCC#N + [H]    99.2
C-H   COCCC[CH]CC#N + [H]    99.8
C-H   COCCCC[CH]C#N + [H]    93.1

## COCCCCCC(=O)O

bond  radicals formed           enthalpy of homolysis (kcal/mol)
C-O   [CH3] + [O]CCCCCC(=O)O    83.5
C-O   C[O] + [CH2]CCCCC(=O)O    85.7
C-C   [CH2]OC + [CH2]CCCC(=O)O  86.2
C-C   [CH2]COC + [CH2]CCC(=O)O  89.8
C-C   [CH2]CCOC + [CH2]CC(=O)O  89.2
C-C   [CH2]CCCOC + [CH2]C(=O)O  85.8
C-C   [CH2]CCCCOC + O=[C]O      93.0
C-O   COCCCCC[C]=O + [OH]       109.3
C-H   [CH2]OCCCCCC(=O)O + [H]   96.1
C-H   CO[CH]CCCCC(=O)O + [H]    94.8
C-H   COC[CH]CCCC(=O)O + [H]    99.8
C-H   COCC[CH]CCC(=O)O + [H]    99.3
C-H   COCCC[CH]CC(=O)O + [H]    98.7
C-H   COCCCC[CH]C(=O)O + [H]    93.9
O-H   COCCCCCC([O])=O + [H]     109.4

## COCCCCCC(C)(C)C

bond  radicals formed             enthalpy of homolysis (kcal/mol)
C-O   [CH3] + CC(C)(C)CCCCC[O]    83.6
C-O   C[O] + [CH2]CCCCC(C)(C)C    85.9
C-C   [CH2]OC + [CH2]CCCC(C)(C)C  86.5
C-C   [CH2]COC + [CH2]CCC(C)(C)C  89.9
C-C   [CH2]CCOC + [CH2]CC(C)(C)C  88.4
C-C   [CH2]CCCOC + [CH2]C(C)(C)C  88.7
C-C   [CH2]CCCCOC + C[C](C)C      85.8
C-C   COCCCCC[C](C)C + [CH3]      86.8
C-H   [CH2]OCCCCCC(C)(C)C + [H]   96.0
C-H   CO[CH]CCCCC(C)(C)C + [H]    95.2
C-H   COC[CH]CCCC(C)(C)C + [H]    100.2
C-H   COCC[CH]CCC(C)(C)C + [H]    99.3
C-H   COCCC[CH]CC(C)(C)C + [H]    98.1
C-H   COCCCC[CH]C(C)(C)C + [H]    99.4
C-H   [CH2]C(C)(C)CCCCCOC + [H]   102.5